Calculated isomers (isolated molecules, 298.15 K):

**C4H11O6P (±2 kJ/mol)**

isomer: ΔH relative to the lowest isomer listed (kJ/mol)
O=P(O)(O)OC[C@@H](O)CCO: 0.0
COC[C@@H](O)COP(=O)(O)O: 42.6

**C4H9N3O (±0.8 kJ/mol)**

NC/C=N/CC(N)=O: 0.0
NC/C=N\CC(N)=O: 11.7

**C8H9FS (±1.9 kJ/mol)**

F[C@@H](S)Cc1ccccc1: 0.0
FCCc1cccc(S)c1: 5.2
CSc1ccc(CF)cc1: 23.7
FC[C@@H]1C[C@H]1c1cccs1: 108.8
C#CC/C=C/S[C@@H](F)C=C: 308.2

**C13H18O (±1 kJ/mol)**

Cc1ccc([C@@H]2CC[C@H]2CCO)cc1: 0.0
Cc1ccc([C@@H]2CC[C@@H]2CCO)cc1: 11.2

**C15H28N2S2Si (±1.3 kJ/mol)**

CCN(C)[C@@]1([Si@@](C)(CC)CC#N)CC[C@@H]2SCS[C@H]2C1: 0.0
CCN(C)[C@@]1([Si@](C)(CC)CC#N)CC[C@@H]2SCS[C@H]2C1: 4.9
CCN(C)[C@@]1([Si@@](C)(CC)CC#N)CC[C@H]2SCS[C@H]2C1: 7.3
CCN(C)[C@@]1([Si@@](C)(CC)CC#N)CC[C@H]2SCS[C@@H]2C1: 16.1

**C9H8O (±0.8 kJ/mol)**

CC#C/C=C/c1ccco1: 0.0
CC#C/C=C\c1ccco1: 0.6